## Conformers (computed, gas phase, atoms numbered as in the SMILES, hydrogens last, from a machine-learned potential, ±0.1 kcal/mol)

### C#CC[C@@](C)(N)C#N

conformer,shape,energy above the lowest (kcal/mol)
1,C2-C3-C4-C5 -178°; C3-C4-N6-H15 60°,0.00
2,C2-C3-C4-C5 61°; C3-C4-N6-H15 -177°,0.68
3,C2-C3-C4-C5 -64°; C3-C4-N6-H15 58°,1.36
4,C2-C3-C4-C5 -58°; C3-C4-N6-H15 62°,1.55
5,C2-C3-C4-C5 -176°; C3-C4-N6-H15 54°,1.94

### C#CC[C@@](N)(C#N)C1CC1

conformer,shape,energy above the lowest (kcal/mol)
1,C2-C3-C4-N5 -59°; C3-C4-N5-H14 50°; C3-C4-C8-C9 78°,0.00
2,C2-C3-C4-N5 -180°; C3-C4-N5-H14 68°; C3-C4-C8-C9 -162°,0.08
3,C2-C3-C4-N5 63°; C3-C4-N5-H14 64°; C3-C4-C8-C9 -156°,0.50
4,C2-C3-C4-N5 58°; C3-C4-N5-H14 -63°; C3-C4-C8-C9 -155°,1.29
5,C2-C3-C4-N5 -54°; C3-C4-N5-H14 -69°; C3-C4-C8-C9 -155°,1.68

### C#CC[C@@](N)(C#N)CB(O)O

conformer,shape,energy above the lowest (kcal/mol)
1,C2-C3-C4-N5 -58°; C3-C4-N5-H15 55°; C3-C4-C8-B9 64°; C4-C8-B9-O10 28°; C8-B9-O10-H19 1°; hydrogen bond O10-H···N5 1.94 Å,0.00
2,C2-C3-C4-N5 -58°; C3-C4-N5-H15 60°; C3-C4-C8-B9 -60°; C4-C8-B9-O10 133°; C8-B9-O10-H19 177°,3.11
3,C2-C3-C4-N5 64°; C3-C4-N5-H15 178°; C3-C4-C8-B9 -175°; C4-C8-B9-O10 159°; C8-B9-O10-H19 177°; hydrogen bond N5-H···O11 2.17 Å,7.49
4,C2-C3-C4-N5 63°; C3-C4-N5-H15 -58°; C3-C4-C8-B9 -175°; C4-C8-B9-O10 156°; C8-B9-O10-H19 178°; hydrogen bond N5-H···O11 2.20 Å,7.61

### C#CC[C@@](N)(C#N)CC

conformer,shape,energy above the lowest (kcal/mol)
1,C2-C3-C4-N5 -59°; C3-C4-N5-H13 174°; C3-C4-C8-C9 179°,0.00
2,C2-C3-C4-N5 -57°; C3-C4-N5-H13 178°; C3-C4-C8-C9 -62°,0.32
3,C2-C3-C4-N5 180°; C3-C4-N5-H13 179°; C3-C4-C8-C9 179°,0.82
4,C2-C3-C4-N5 176°; C3-C4-N5-H13 179°; C3-C4-C8-C9 55°,1.30
5,C2-C3-C4-N5 63°; C3-C4-N5-H13 58°; C3-C4-C8-C9 -54°,1.31

### C#CCC(N)(C#N)CC#C

conformer,shape,energy above the lowest (kcal/mol)
1,C2-C3-C4-N5 -60°; C3-C4-N5-H14 -179°; C3-C4-C8-C9 178°,0.00
2,C2-C3-C4-N5 59°; C3-C4-N5-H14 -56°; C3-C4-C8-C9 60°,0.26
3,C2-C3-C4-N5 -179°; C3-C4-N5-H14 -63°; C3-C4-C8-C9 -58°,1.62
4,C2-C3-C4-N5 -180°; C3-C4-N5-H14 -180°; C3-C4-C8-C9 -175°,2.28
5,C2-C3-C4-N5 47°; C3-C4-N5-H14 54°; C3-C4-C8-C9 72°,3.93

### C#CC[C@@](N)(C#N)CN

conformer,shape,energy above the lowest (kcal/mol)
1,C2-C3-C4-N5 -58°; C3-C4-N5-H13 51°; C3-C4-C8-N9 57°; C4-C8-N9-H17 62°,0.00
2,C2-C3-C4-N5 -60°; C3-C4-N5-H13 55°; C3-C4-C8-N9 179°; C4-C8-N9-H17 -65°,0.01
3,C2-C3-C4-N5 63°; C3-C4-N5-H13 -171°; C3-C4-C8-N9 -179°; C4-C8-N9-H17 -162°,0.12
4,C2-C3-C4-N5 -59°; C3-C4-N5-H13 57°; C3-C4-C8-N9 -66°; C4-C8-N9-H17 65°,0.41
5,C2-C3-C4-N5 174°; C3-C4-N5-H13 57°; C3-C4-C8-N9 56°; C4-C8-N9-H17 -74°,0.68